# Reaction enthalpies from bond strengths, computed (isolated molecules, 298.15 K, bond dissociation enthalpies in kJ/mol, machine-learned potential, ±1.8 kJ/mol)

FCC=CCS + Cl → FC(Cl)C=CCS + [H][H]; broken C-H in FCC=CCS 352.6, Cl-H in Cl 431.1; formed C-Cl in FC(Cl)C=CCS 292.6, H-H in [H][H] 435.4; ΔH 783.7 - 728.0 = 55.7 kJ/mol